Geometry and vibrations of O=CNC(=O)Nc1ncc(C(=O)OC(=O)O)s1, C7H5N3O6S (calculated, isolated molecules, Å, at the energy minimum):

22
O=CNC(=O)Nc1ncc(C(=O)OC(=O)O)s1 C7H5N3O6S
C 0.6722 0.6202 -0.5275
O -4.7538 -2.1358 0.8780
C 4.8495 0.6371 -1.0917
C -1.3381 1.3418 -0.9546
H 5.9331 0.4757 -1.0853
H -5.6125 -2.4116 1.2192
C -1.6525 0.3783 -0.0378
O 4.3157 1.4602 -1.8010
O -4.6374 -1.1158 2.8862
O -2.9716 -0.9263 1.3742
H 4.7473 -0.8454 0.3207
C -4.2040 -1.3606 1.8084
O 2.4093 -1.0962 0.8476
H -2.0645 1.9704 -1.4445
S -0.2230 -0.4123 0.5229
N 4.1995 -0.1925 -0.2153
C -2.9994 0.0570 0.4120
N -0.0136 1.4810 -1.2348
N 2.0457 0.5766 -0.6526
H 2.4881 1.2157 -1.3068
O -4.0140 0.5698 0.0358
C 2.8240 -0.2874 0.0470

Harmonic vibrations (cm^-1): 26, 35, 48, 59, 71, 86, 124, 129, 151, 175, 224, 264, 285, 339, 372, 397, 437, 517, 542, 563, 574, 618, 627, 643, 668, 700, 711, 733, 745, 769, 792, 879, 898, 923, 928, 1003, 1036, 1078, 1152, 1186, 1201, 1249, 1274, 1312, 1345, 1386, 1432, 1475, 1492, 1553, 1600, 1774, 1785, 1808, 1880, 3042, 3240, 3471, 3629, 3799
Zero-point energy: 366.4 kJ/mol
Entropy at 298.15 K (vibrations below 60 cm^-1 counted as 60): 537.2 J/(mol K)
Rotational constants (GHz): 1.332, 0.174, 0.158